**Vibrations (calculated, gas phase, harmonic)**

CCOC(=O)OCN(C)C, C6H13NO3:

Vibrational wavenumbers, cm⁻¹: 46, 50, 99, 106, 123, 206, 222, 240, 263, 266, 352, 374, 404, 472, 494, 634, 698, 807, 812, 854, 868, 913, 990, 1065, 1078, 1101, 1117, 1126, 1141, 1192, 1210, 1263, 1298, 1342, 1360, 1382, 1400, 1419, 1437, 1448, 1470, 1486, 1495, 1500, 1504, 1509, 1515, 1517, 1532, 1788, 2976, 2994, 3050, 3085, 3086, 3087, 3103, 3127, 3127, 3134, 3141, 3154, 3174
Zero-point energy: 124.7 kcal/mol
Entropy at 298.15 K (vibrations below 60 cm^-1 counted as 60): 442.2 J/(mol K)
Rotational constants (GHz): 2.609, 0.706, 0.675

CC(=O)NCNc1ncn[nH]1, C5H9N5O:

Vibrational wavenumbers, cm⁻¹: 22, 46, 59, 81, 144, 187, 296, 313, 369, 438, 470, 502, 575, 611, 623, 677, 714, 749, 770, 890, 901, 972, 1007, 1028, 1062, 1086, 1103, 1110, 1146, 1225, 1273, 1290, 1305, 1344, 1406, 1418, 1446, 1477, 1482, 1487, 1492, 1541, 1573, 1632, 1735, 3061, 3115, 3147, 3151, 3176, 3272, 3569, 3636, 3686
Zero-point energy: 101.3 kcal/mol
Entropy at 298.15 K (vibrations below 60 cm^-1 counted as 60): 432.0 J/(mol K)
Rotational constants (GHz): 2.281, 0.649, 0.618

COC/C=C\C(=O)CCO, C7H12O3:

Vibrational wavenumbers, cm⁻¹: 25, 57, 87, 105, 127, 173, 216, 239, 280, 296, 336, 421, 451, 536, 539, 596, 689, 726, 855, 896, 967, 978, 1006, 1050, 1062, 1065, 1100, 1114, 1174, 1189, 1213, 1215, 1251, 1254, 1257, 1370, 1393, 1401, 1433, 1447, 1455, 1477, 1489, 1500, 1511, 1518, 1668, 1731, 2994, 2999, 3024, 3027, 3030, 3054, 3075, 3108, 3145, 3168, 3188, 3802
Zero-point energy: 116.6 kcal/mol
Entropy at 298.15 K (vibrations below 60 cm^-1 counted as 60): 443.1 J/(mol K)
Rotational constants (GHz): 3.394, 0.508, 0.455